Proton affinities, calculated (gas phase, 298.15 K, ±0.5 kcal/mol)

NC(=O)Cc1ccco1:

| ion formed | atom | proton affinity (kcal/mol) |
| --- | --- | --- |
| NC(=[OH+])Cc1ccco1 | O | 212.4 |

C=CCC(C)CO:

| ion formed | atom | proton affinity (kcal/mol) |
| --- | --- | --- |
| C=CCC(C)C[OH2+] | O | 198.0 |